# Conformers of C#C[C@]1(OC)N[C@@](CC)(C(=O)OC)[C@@H](C)O1 (calculated, gas phase, atoms numbered as in the SMILES, hydrogens last, ±0.4 kJ/mol)

{"conformer": "1", "shape": "C2-C3-O4-C5 56°; N6-C7-C8-C9 61°; N6-C7-C10-O11 -171°; C7-C10-O12-C13 178°", "delta_e_kj_per_mol": 0.00}
{"conformer": "2", "shape": "C2-C3-O4-C5 57°; N6-C7-C8-C9 -57°; N6-C7-C10-O11 5°; C7-C10-O12-C13 -179°; hydrogen bond N6-H···O11 2.17 Å", "delta_e_kj_per_mol": 0.00}
{"conformer": "3", "shape": "C2-C3-O4-C5 58°; N6-C7-C8-C9 64°; N6-C7-C10-O11 13°; C7-C10-O12-C13 -178°; hydrogen bond N6-H···O11 2.13 Å", "delta_e_kj_per_mol": 0.69}
{"conformer": "4", "shape": "C2-C3-O4-C5 57°; N6-C7-C8-C9 -57°; N6-C7-C10-O11 -174°; C7-C10-O12-C13 179°", "delta_e_kj_per_mol": 5.28}
{"conformer": "5", "shape": "C2-C3-O4-C5 179°; N6-C7-C8-C9 65°; N6-C7-C10-O11 19°; C7-C10-O12-C13 -176°", "delta_e_kj_per_mol": 8.61}